## Isomers (calculated, gas phase, 298.15 K)

### C10H12O2 (±0.02 eV)

isomer: ΔH relative to the lowest isomer listed (eV)
C#C[C@H]1CCC=C[C@@H]1OC(C)=O: 0.931
C#C[C@H]1C=CCC[C@@H]1OC(C)=O: 0.918
C#CC[C@H]1CCC=C[C@@H]1C(=O)O: 0.614
C=C[C@@H]1C=C[C@H](C(=O)OC)C=C1: 0.607
CC#C[C@H]1C=CCC[C@@H]1C(=O)O: 0.524
CC#C[C@H]1CCC=C[C@@H]1C(=O)O: 0.506
C=C[C@@H]1C=C[C@@H](OC(C)=O)C=C1: 0.396
CC(=O)C[C@@H]1C=C[C@H](C=O)C=C1: 0.374
CC(=O)[C@@H]1C=C[C@H](C(C)=O)C=C1: 0.153
C=CC[C@@H]1C=C[C@H](C(=O)O)C=C1: 0.148
C=C[C@@H]1C=C[C@H](CC(=O)O)C=C1: 0.081
C=C(C)[C@@H]1C=C[C@H](C(=O)O)C=C1: 0.000

### C4H7F (±0.007 eV)

C/C=C\CF: 0.077
C/C=C/CF: 0.000

### C5H5FN2O2 (±0.02 eV)

O=[N+]([O-])c1ccc(CF)[nH]1: 2.981
O=C(NF)Nc1ccco1: 2.190
N#CCCC(=O)O/N=C\F: 1.884
CC(=O)Oc1cc(F)[nH]n1: 0.671
CC(=O)Oc1cc(F)n[nH]1: 0.544
CC(=O)Nc1nc(F)co1: 0.195
CC(=O)Nc1coc(F)n1: 0.062
COC(=O)c1nc(F)c[nH]1: 0.000

### C7H8O (±0.008 eV)

C=C/C=C\C(=O)C=C: 0.077
C=C/C=C/C(=O)C=C: 0.000

### C8H11BrN2 (±0.02 eV)

CC(C)(C)c1ccnnc1Br: 1.581
CC(C)(CBr)c1cccnn1: 1.299
CC(C)(C)c1cnc(Br)cn1: 0.555
CC(C)(C)c1ncc(Br)cn1: 0.419
CC(C)Cc1cc(Br)ncn1: 0.347
CC(C)(C)c1nccc(Br)n1: 0.298
NC[C@H](Br)c1ccc(N)cc1: 0.223
Nc1ccc(C[C@H](N)Br)cc1: 0.000

### C13H19N3O3S (±0.04 eV)

O=C(N[C@H]1O[C@@H]2CSCC[C@H]2C[C@H]1NO)c1ccc[nH]1: 1.128
CO[C@H]1CC[C@H](NC(=O)c2cc3c(s2)NCOC3)NC1: 1.032
COC(=O)[C@]12CCSC[C@@]1(CNc1ccn[nH]1)CCO2: 0.938
CN[C@H]1C[C@H](C(=O)N[C@H]2CNCO2)c2ccsc2[C@H]1O: 0.473
COC(=O)[C@H]1[C@H]2CCC[C@H]2O[C@]1(C)SCc1nc[nH]n1: 0.399
NC(=O)c1snnc1CC(=O)[C@@H]1CC[C@@H](CCO)CC1: 0.341
O=C(Nc1ncoc1CO)[C@H]1CCC[C@H]2CSCN[C@@H]21: 0.000

### C11H14O3S (±0.011 eV)

Cc1ccc(C[C@H](C(=O)O)[S@](C)=O)cc1: 0.019
Cc1ccc(C[C@H](C(=O)O)[S@@](C)=O)cc1: 0.000

### C11H11BrO (±0.02 eV)

C=CO[C@H](/C=C\Br)c1ccccc1: 1.050
C=C[C@H](Br)O/C=C\c1ccccc1: 0.891
O=C(/C=C/CBr)Cc1ccccc1: 0.000